# Isomers of C12H10ClF (computed, gas phase, 298.15 K, ±1 kJ/mol)

isomer: relative enthalpy (kJ/mol)
- F[C@H]1C=C[C@@H](c2ccc(Cl)cc2)C=C1: 0.0
- F[C@H]1C=C[C@H](c2ccc(Cl)cc2)C=C1: 0.8